Reaction enthalpies from bond strengths (computed, isolated molecules, 298.15 K, bond dissociation enthalpies in kcal/mol, from a machine-learned potential, ±0.5 kcal/mol)

C#CCC(C)COC + O -> C#CCC(C)CO + CO; broken C-O in C#CCC(C)COC 86.8, O-H in O 118.6; formed C-O in C#CCC(C)CO 94.8, O-H in CO 104.7; ΔH 205.4 - 199.5 = 5.9 kcal/mol

Fc1ncc(Cl)cn1 + [H][H] -> F + Clc1cncnc1; broken F-C in Fc1ncc(Cl)cn1 129.3, H-H in [H][H] 104.1; formed F-H in F 136.3, C-H in Clc1cncnc1 110.0; ΔH 233.4 - 246.3 = -12.9 kcal/mol

NCCC=C=CCF + C -> CC=C=CCCN + CF; broken C-C in NCCC=C=CCF 80.4, C-H in C 104.7; formed C-C in CC=C=CCCN 79.5, C-H in CF 101.0; ΔH 185.1 - 180.5 = 4.6 kcal/mol

NCCC(O)F + Br -> NBr + CCC(O)F; broken N-C in NCCC(O)F 89.3, Br-H in Br 87.2; formed N-Br in NBr 52.1, C-H in CCC(O)F 101.5; ΔH 176.5 - 153.6 = 22.9 kcal/mol